Reaction enthalpies from bond strengths (computed, gas phase, 298.15 K, bond dissociation enthalpies in kJ/mol, from a machine-learned potential, ±2 kJ/mol)

CCc1cnc(C)nc1 + [H][H] (hydrogen) → C (methane) + Cc1cnc(C)nc1
Broken: C-C in CCc1cnc(C)nc1 327.2, H-H in [H][H] (hydrogen) 435.4
Formed: C-H in C (methane) 438.0, C-H in Cc1cnc(C)nc1 377.7
ΔH = 762.6 - 815.7 = -53.1 kJ/mol